**Computed heats of reaction (isolated molecules, 298.15 K, from a machine-learned potential, ±3 kJ/mol)**

reaction	type	reaction enthalpy (kJ/mol)
CC(=O)Oc1cnc(CO)nc1 + nitric acid (O[N+](=O)[O-]) -> CC(=O)Oc1cnc(CO)nc1[N+](=O)[O-] + water (O)	nitration of the aromatic ring with nitric acid	-98
CC(=O)Oc1cnc(CO)nc1 + water (O) -> acetic acid (CC(=O)O) + OCc1ncc(O)cn1	hydrolysis of the C(=O)-O bond	-8
CC(=O)Nc1nccc(O)n1 + chlorine (ClCl) -> CC(=O)Nc1ncc(Cl)c(O)n1 + hydrogen chloride (Cl)	chlorination of the aromatic ring	-105
CC(=O)Nc1nccc(O)n1 + water (O) -> acetic acid (CC(=O)O) + Nc1nccc(O)n1	hydrolysis of the C(=O)-N bond	-12
COCC(=O)CO[N+](=O)[O-] + methanol (CO) -> COCC(O)(CO[N+](=O)[O-])OC	addition of methanol to the carbonyl group	-46
COCC(=O)CO[N+](=O)[O-] + hydroxylamine (NO) -> COCC(CO[N+](=O)[O-])=NO + water (O)	oxime formation	-45
CC(=O)Nc1csc(C#N)n1 + chlorine (ClCl) -> CC(=O)Nc1nc(C#N)sc1Cl + hydrogen chloride (Cl)	chlorination of the aromatic ring	-78
CC(=O)Nc1csc(C#N)n1 + methane (C) -> ethane (CC) + N#Cc1nc(NC=O)cs1	exchange of groups with methane	39
CC(C)CN=CCCl + hydrogen ([H][H]) -> CC(C)CNCCCl	hydrogenation of the C=N bond	-88
CC(C)CN=CCCl + chlorine (ClCl) -> CC(C)CN=CC(Cl)Cl + hydrogen chloride (Cl)	chlorination of a saturated carbon	-109
C#CC1CCCC1C=O + methanol (CO) -> C#CC1CCCC1C(O)OC	addition of methanol to the carbonyl group	-56
C#CC1CCCC1C=O + methylamine (CN) -> C#CC1CCCC1C=NC + water (O)	imine formation with methylamine	-21
NC(=O)c1ccc(C(N)=O)nn1 + chlorine (ClCl) -> NC(=O)c1cc(Cl)c(C(N)=O)nn1 + hydrogen chloride (Cl)	chlorination of the aromatic ring	-93
NC(=O)c1ccc(C(N)=O)nn1 + nitric acid (O[N+](=O)[O-]) -> NC(=O)c1cc([N+](=O)[O-])c(C(N)=O)nn1 + water (O)	nitration of the aromatic ring with nitric acid	-73
FC1CCC(Cl)CC1 -> FC1CC=CCC1 + hydrogen chloride (Cl)	loss of hydrogen chloride	70
FC1CCC(Cl)CC1 + water (O) -> OC1CCC(F)CC1 + hydrogen chloride (Cl)	exchange of chlorine for hydroxyl	25
FC(F)(F)c1cc(-c2ccccc2)[nH]n1 + chlorine (ClCl) -> FC(F)(F)c1cc(-c2ccccc2Cl)[nH]n1 + hydrogen chloride (Cl)	chlorination of the aromatic ring	-118
FC(F)(F)c1cc(-c2ccccc2)[nH]n1 + chlorine (ClCl) -> FC(F)(F)c1n[nH]c(-c2ccccc2)c1Cl + hydrogen chloride (Cl)	chlorination of the aromatic ring	-101
CC(C)C1CNCCO1 + chlorine (ClCl) -> CC(C)C1CNCC(Cl)O1 + hydrogen chloride (Cl)	chlorination of a saturated carbon	-134
CC(C)C1CNCCO1 + methane (C) -> CC1CNCCO1 + propane (CCC)	exchange of groups with methane	15
CN(C)CNC(=O)CO -> CN(C)CNC(=O)C=O + hydrogen ([H][H])	loss of hydrogen from the alcohol	87
CN(C)CNC(=O)CO + methane (C) -> ethanol (CCO) + CN(C)CNC=O	exchange of groups with methane	42
CSc1cc(CO)ccn1 + chlorine (ClCl) -> CSc1cc(CO)cc(Cl)n1 + hydrogen chloride (Cl)	chlorination of the aromatic ring	-129
CSc1cc(CO)ccn1 -> CSc1cc(C=O)ccn1 + hydrogen ([H][H])	loss of hydrogen from the alcohol	66